Computed bond dissociation enthalpies (isolated molecules, 298.15 K, some bonds left out, ±0.5 kcal/mol):

COC(=O)COC(=O)OCS(C)=O:

{"bond": "C-O", "radicals_formed": "COC(=O)C[O] + CS(=O)CO[C]=O", "bond_dissociation_enthalpy_kcal_per_mol": 103.6}
{"bond": "C-H", "radicals_formed": "[CH2]S(=O)COC(=O)OCC(=O)OC + hydrogen atom, [H]", "bond_dissociation_enthalpy_kcal_per_mol": 102.1}
{"bond": "C-O", "radicals_formed": "methoxy radical, C[O] + CS(=O)COC(=O)OC[C]=O", "bond_dissociation_enthalpy_kcal_per_mol": 100.4}
{"bond": "C-H", "radicals_formed": "[CH2]OC(=O)COC(=O)OCS(C)=O + hydrogen atom, [H]", "bond_dissociation_enthalpy_kcal_per_mol": 100.2}
{"bond": "C-H", "radicals_formed": "COC(=O)COC(=O)O[CH]S(C)=O + hydrogen atom, [H]", "bond_dissociation_enthalpy_kcal_per_mol": 98.5}
{"bond": "C-H", "radicals_formed": "COC(=O)[CH]OC(=O)OCS(C)=O + hydrogen atom, [H]", "bond_dissociation_enthalpy_kcal_per_mol": 94.5}
{"bond": "C-C", "radicals_formed": "CO[C]=O + [CH2]OC(=O)OCS(C)=O", "bond_dissociation_enthalpy_kcal_per_mol": 91.0}
{"bond": "C-O", "radicals_formed": "methyl radical, [CH3] + CS(=O)COC(=O)OCC([O])=O", "bond_dissociation_enthalpy_kcal_per_mol": 90.2}
{"bond": "C-O", "radicals_formed": "COC(=O)COC([O])=O + [CH2]S(C)=O", "bond_dissociation_enthalpy_kcal_per_mol": 86.0}
{"bond": "C-O", "radicals_formed": "[CH2]C(=O)OC + CS(=O)COC([O])=O", "bond_dissociation_enthalpy_kcal_per_mol": 84.3}
{"bond": "C-S", "radicals_formed": "COC(=O)COC(=O)OC[S]=O + methyl radical, [CH3]", "bond_dissociation_enthalpy_kcal_per_mol": 54.1}
{"bond": "C-S", "radicals_formed": "[CH2]OC(=O)OCC(=O)OC + C[S]=O", "bond_dissociation_enthalpy_kcal_per_mol": 49.8}

COC(=O)OCB(O)O:

{"bond": "B-O", "radicals_formed": "COC(=O)OC[B]O + hydroxyl radical, [OH]", "bond_dissociation_enthalpy_kcal_per_mol": 150.8}
{"bond": "O-H", "radicals_formed": "COC(=O)OCB([O])O + hydrogen atom, [H]", "bond_dissociation_enthalpy_kcal_per_mol": 117.4}
{"bond": "C-O", "radicals_formed": "methoxy radical, C[O] + O=[C]OCB(O)O", "bond_dissociation_enthalpy_kcal_per_mol": 103.7}
{"bond": "C-B", "radicals_formed": "[CH2]OC(=O)OC + O[B]O", "bond_dissociation_enthalpy_kcal_per_mol": 103.2}
{"bond": "C-O", "radicals_formed": "CO[C]=O + [O]CB(O)O", "bond_dissociation_enthalpy_kcal_per_mol": 99.9}
{"bond": "C-H", "radicals_formed": "[CH2]OC(=O)OCB(O)O + hydrogen atom, [H]", "bond_dissociation_enthalpy_kcal_per_mol": 99.9}
{"bond": "C-H", "radicals_formed": "COC(=O)O[CH]B(O)O + hydrogen atom, [H]", "bond_dissociation_enthalpy_kcal_per_mol": 92.0}
{"bond": "C-O", "radicals_formed": "methyl radical, [CH3] + [O]C(=O)OCB(O)O", "bond_dissociation_enthalpy_kcal_per_mol": 88.0}
{"bond": "C-O", "radicals_formed": "COC([O])=O + [CH2]B(O)O", "bond_dissociation_enthalpy_kcal_per_mol": 84.8}